Reaction enthalpies from bond strengths (calculated, gas phase, 298.15 K, bond dissociation enthalpies in kJ/mol, from a machine-learned potential, ±2 kJ/mol)

O=CCc1ccncc1 + CCl → CCc1ccncc1 + O=CCl: ΔH -29 kJ/mol
  broken: C-C in O=CCc1ccncc1 297, C-Cl in CCl 350
  formed: C-C in CCc1ccncc1 329, C-Cl in O=CCl 347